Enthalpies of isomers (calculated, isolated molecules, 298.15 K, from a machine-learned potential, ±0.6 kcal/mol):

C6H11NO2:

isomer: relative enthalpy (kcal/mol)
- CC(=O)[C@@H]1C[C@H](N)CO1: 18.2
- C[C@@H]1C[C@H](C(N)=O)CO1: 0.0

C9H4F3NO4:

- O=C(C(=O)C(F)(F)F)c1ccc([N+](=O)[O-])cc1: 3.2
- O=C(C(=O)[N+](=O)[O-])c1ccc(C(F)(F)F)cc1: 0.0